**Conformers (calculated, gas phase, atoms numbered as in the SMILES, hydrogens last, machine-learned potential, ±0.1 kcal/mol)**

**C[S@@](=O)C/C=C/N**

conformer	shape	energy above the lowest (kcal/mol)
1	C1-S2-C4-C5 71°; S2-C4-C5-C6 -112°; C5-C6-N7-H15 150°	0.00
2	C1-S2-C4-C5 -61°; S2-C4-C5-C6 117°; C5-C6-N7-H15 -17°	0.09
3	C1-S2-C4-C5 -63°; S2-C4-C5-C6 119°; C5-C6-N7-H15 151°	0.30
4	C1-S2-C4-C5 -179°; S2-C4-C5-C6 89°; C5-C6-N7-H15 21°	0.32
5	C1-S2-C4-C5 -176°; S2-C4-C5-C6 -116°; C5-C6-N7-H15 -20°	0.64

**C=C[C@@H](N=C=O)[S@@](C)=O**

conformer	shape	energy above the lowest (kcal/mol)
1	C1-C2-C3-N4 125°; C2-C3-N4-C5 65°; C2-C3-S7-C8 172°	0.00
2	C1-C2-C3-N4 135°; C2-C3-N4-C5 174°; C2-C3-S7-C8 79°	0.84
3	C1-C2-C3-N4 2°; C2-C3-N4-C5 -167°; C2-C3-S7-C8 -59°	0.85
4	C1-C2-C3-N4 3°; C2-C3-N4-C5 48°; C2-C3-S7-C8 -60°	1.15
5	C1-C2-C3-N4 -121°; C2-C3-N4-C5 69°; C2-C3-S7-C8 169°	1.71

**C=C[C@@H](N=C=O)[S@](C)=O**

conformer	shape	energy above the lowest (kcal/mol)
1	C1-C2-C3-N4 -2°; C2-C3-N4-C5 176°; C2-C3-S7-C8 -61°	0.00
2	C1-C2-C3-N4 151°; C2-C3-N4-C5 173°; C2-C3-S7-C8 -56°	0.50
3	C1-C2-C3-N4 2°; C2-C3-N4-C5 54°; C2-C3-S7-C8 168°	2.01
4	C1-C2-C3-N4 139°; C2-C3-N4-C5 36°; C2-C3-S7-C8 173°	3.10